Relaxed molecules: calculated positions (Å); atoms in the order of the SMILES, hydrogens last

Cc1cccc2ccccc12

atom  x (Å)   y (Å)   z (Å)
C1    -1.300  -2.079  -1.035
C2    -0.136  -1.327  -0.458
C3    1.081   -1.942  -0.296
C4    2.192   -1.256  0.245
C5    2.073   0.053   0.623
C6    0.838   0.730   0.475
C7    0.693   2.086   0.859
C8    -0.505  2.735   0.714
C9    -1.616  2.051   0.176
C10   -1.504  0.738   -0.206
C11   -0.278  0.039   -0.068
H12   -1.010  -3.101  -1.273
H13   -1.663  -1.609  -1.950
H14   -2.135  -2.119  -0.335
H15   1.193   -2.977  -0.592
H16   3.134   -1.773  0.356
H17   2.917   0.588   1.038
H18   1.551   2.602   1.270
H19   -0.603  3.769   1.011
H20   -2.560  2.567   0.064
H21   -2.363  0.227   -0.617

C=C/C=C(\CC(C)=O)C(=O)CO

atom  x (Å)   y (Å)   z (Å)
C1    1.654   -0.443  3.421
C2    1.432   -0.520  2.102
C3    0.137   -0.226  1.522
C4    -0.192  -0.286  0.216
C5    0.727   -0.664  -0.902
C6    1.039   0.533   -1.795
C7    1.336   0.223   -3.235
O8    1.056   1.657   -1.350
C9    -1.552  0.080   -0.227
O10   -1.854  0.021   -1.409
C11   -2.602  0.552   0.762
O12   -3.809  0.817   0.110
H13   2.624   -0.662  3.842
H14   0.866   -0.155  4.104
H15   2.241   -0.807  1.445
H16   -0.624  0.074   2.232
H17   1.678   -1.047  -0.533
H18   0.275   -1.447  -1.510
H19   1.695   1.111   -3.744
H20   2.070   -0.580  -3.308
H21   0.417   -0.130  -3.705
H22   -2.228  1.452   1.260
H23   -2.748  -0.215  1.527
H24   -3.635  0.665   -0.829

O/C(=C/C1CC1)CCc1ccccc1

atom  x (Å)   y (Å)   z (Å)
O1    2.896   0.939   0.641
C2    1.872   0.939   -0.275
C3    1.860   0.127   -1.338
C4    0.792   0.078   -2.370
C5    0.281   -1.267  -2.812
C6    -0.607  -0.358  -2.014
C7    0.839   1.955   0.083
C8    0.240   1.742   1.484
C9    -0.571  0.481   1.566
C10   -1.944  0.502   1.322
C11   -2.688  -0.673  1.318
C12   -2.064  -1.893  1.559
C13   -0.697  -1.925  1.813
C14   0.042   -0.747  1.817
H15   3.553   0.298   0.361
H16   2.711   -0.535  -1.478
H17   0.860   0.820   -3.156
H18   0.685   -2.131  -2.305
H19   0.063   -1.409  -3.859
H20   -0.793  -0.623  -0.984
H21   -1.430  0.122   -2.522
H22   1.313   2.939   0.053
H23   0.051   1.939   -0.667
H24   -0.392  2.599   1.721
H25   1.049   1.719   2.213
H26   -2.434  1.449   1.130
H27   -3.751  -0.638  1.127
H28   -2.638  -2.808  1.553
H29   -0.205  -2.868  2.008
H30   1.107   -0.775  2.010